## Reaction enthalpies from bond strengths (calculated, isolated molecules, 298.15 K, bond dissociation enthalpies in kcal/mol, from a machine-learned potential, ±0.5 kcal/mol)

Brc1cncc(C2CC2)c1 + Br -> BrBr + c1cncc(C2CC2)c1
Broken: Br-C in Brc1cncc(C2CC2)c1 81.9, Br-H in Br 87.2
Formed: Br-Br in BrBr 46.0, C-H in c1cncc(C2CC2)c1 112.9
ΔH = 169.1 - 158.9 = 10.2 kcal/mol